# Reaction energies, calculated (gas phase, 298.15 K, from a machine-learned potential, ±0.03 eV)

| reaction | reaction enthalpy (eV) |
| --- | --- |
| NC(=O)C1CCC(=O)C(C=O)C1 + [H][H] -> NC(=O)C1CCC(=O)C(CO)C1 | -0.863 |
| NC(=O)C1CCC(=O)C(C=O)C1 + O -> NC(=O)C1CCC(O)(O)C(C=O)C1 | -0.376 |
| NC(=O)C1CCC(=O)C(C=O)C1 + C -> C=O + CC1CC(C(N)=O)CCC1=O | 0.405 |
| NC(=O)C1CCC(=O)C(C=O)C1 + O -> N + O=CC1CC(C(=O)O)CCC1=O | 0.056 |
| NC(=O)C1CCC(=O)C(C=O)C1 + CN -> CN=CC1CC(C(N)=O)CCC1=O + O | -0.212 |
| NC(=O)C1CCC(=O)C(C=O)C1 + C#N -> N#CC1(O)CCC(C(N)=O)CC1C=O | -0.577 |
| NC(=O)C1CCC(=O)C(C=O)C1 + C#N -> N#CC(O)C1CC(C(N)=O)CCC1=O | -0.644 |
| NC(=O)C1CCC(=O)C(C=O)C1 + OO -> NC(=O)C1CCC(=O)C(C(=O)O)C1 + O | -3.833 |
| NC(=O)C1CCC(=O)C(O)C1 + C#N -> N#CC1(O)CCC(C(N)=O)CC1O | -0.666 |
| NC(=O)C1CCC(=O)C(O)C1 + CN -> CN=C1CCC(C(N)=O)CC1O + O | -0.071 |
| NC(=O)C1CCC(=O)C(O)C1 -> NC(=O)C1CCC(=O)C(=O)C1 + [H][H] | 1.110 |
| NC(=O)C1CCC(=O)C(O)C1 + NO -> NC(=O)C1CCC(=NO)C(O)C1 + O | -0.404 |
| NC(=O)C1CCC(=O)C(O)C1 + O -> N + O=C1CCC(C(=O)O)CC1O | 0.039 |
| NC(=O)C1CCC(=O)C(O)C1 + O -> NC(=O)C1CCC(O)(O)C(O)C1 | -0.338 |
| NC(=O)C1CCC(=O)C(O)C1 + ClCl -> NC(=O)C1CCC(=O)C(O)(Cl)C1 + Cl | -1.468 |
| NC(=O)C1CCC(=O)C(O)C1 + C -> CC1CCC(=O)C(O)C1 + NC=O | 0.321 |
| NC(=O)C1CCC(=O)C([N+](=O)[O-])C1 + O -> N + O=C(O)C1CCC(=O)C([N+](=O)[O-])C1 | 0.054 |
| NC(=O)C1CCC(=O)C([N+](=O)[O-])C1 + CN -> CN=C1CCC(C(N)=O)CC1[N+](=O)[O-] + O | -0.149 |
| NC(=O)C1CCC(=O)C([N+](=O)[O-])C1 + ClCl -> NC(=O)C1CC([N+](=O)[O-])C(=O)CC1Cl + Cl | -1.292 |
| NC(=O)C1CCC(=O)C([N+](=O)[O-])C1 + C -> CC1CCC(=O)C([N+](=O)[O-])C1 + NC=O | 0.318 |
| NC(=O)C1CCC(=O)C([N+](=O)[O-])C1 + [H][H] -> NC(=O)C1CCC(O)C([N+](=O)[O-])C1 | -0.896 |
| NC(=O)C1CCC(=O)C([N+](=O)[O-])C1 + CO -> COC1(O)CCC(C(N)=O)CC1[N+](=O)[O-] | -0.632 |
| NC(=O)C1CCC(=O)C([N+](=O)[O-])C1 + C#N -> N#CC1(O)CCC(C(N)=O)CC1[N+](=O)[O-] | -0.666 |
| NC(=O)C1CCC(=O)C([N+](=O)[O-])C1 + 3 [H][H] -> NC(=O)C1CCC(=O)C(N)C1 + 2 O | -4.664 |